Deprotonation enthalpies (computed, isolated molecules, 298.15 K, machine-learned potential, ±0.5 kcal/mol)

CC(C)c1nccnc1C(=O)c1nnc[nH]1:

ion formed,atom,deprotonation enthalpy (kcal/mol)
CC(C)c1nccnc1C(=O)c1nnc[n-]1,N,324.3

CN(C)C(C)(C)CN:

ion formed,atom,deprotonation enthalpy (kcal/mol)
CN(C)C(C)(C)C[NH-],N,393.6